Enthalpies of homolysis of COc1cnccc1C(C)=O, computed (gas phase, 298.15 K, from a machine-learned potential, ±2 kJ/mol):

bond  radicals formed                            enthalpy of homolysis (kJ/mol)
C-H   COc1cnc[c]c1C(C)=O + hydrogen atom, [H]    480.5
C-H   COc1cn[c]cc1C(C)=O + hydrogen atom, [H]    455.0
C-H   COc1[c]nccc1C(C)=O + hydrogen atom, [H]    438.8
C-O   methoxy radical, C[O] + CC(=O)c1[c]cncc1   414.2
C-H   [CH2]Oc1cnccc1C(C)=O + hydrogen atom, [H]  410.8
C-H   [CH2]C(=O)c1ccncc1OC + hydrogen atom, [H]  400.4
C-C   COc1[c]ccnc1 + acetyl radical, C[C]=O      394.3
C-C   COc1cnccc1[C]=O + methyl radical, [CH3]    357.2
C-O   methyl radical, [CH3] + CC(=O)c1ccncc1[O]  269.9